Deprotonation enthalpy by substituent (calculated, isolated molecules, 298.15 K, machine-learned potential, ±0.02 eV)

| substituent | molecule | product | deprotonation enthalpy (eV) |
| --- | --- | --- | --- |
| vinyl | C=Cc1ccc(CN)[nH]1 | C=Cc1ccc(CN)[n-]1 | 15.202 |
| H | NCc1ccc[nH]1 | NCc1ccc[n-]1 | 15.424 |
| hydroxy | NCc1ccc(O)[nH]1 | NCc1ccc(O)[n-]1 | 15.134 |
| ethynyl | C#Cc1ccc(CN)[nH]1 | C#Cc1ccc(CN)[n-]1 | 15.074 |
| hydroxymethyl | NCc1ccc(CO)[nH]1 | NCc1ccc(CO)[n-]1 | 15.098 |
| isopropyl | CC(C)c1ccc(CN)[nH]1 | CC(C)c1ccc(CN)[n-]1 | 15.333 |
| chloro | NCc1ccc(Cl)[nH]1 | NCc1ccc(Cl)[n-]1 | 14.944 |
| phenyl | NCc1ccc(-c2ccccc2)[nH]1 | NCc1ccc(-c2ccccc2)[n-]1 | 15.021 |

| substituent | molecule | product | deprotonation enthalpy (eV) |
| --- | --- | --- | --- |
| nitro | C=CC(=O)OC[N+](=O)[O-] | C=CC(=O)O[CH-][N+](=O)[O-] | 15.241 |
| methylsulfinyl | C=CC(=O)OCS(C)=O | C=CC(=O)O[CH-]S(C)=O | 15.854 |
| formyl | C=CC(=O)OCC=O | C=CC(=O)O[CH-]C=O | 15.362 |
| methoxycarbonyl | C=CC(=O)OCC(=O)OC | C=CC(=O)O[CH-]C(=O)OC | 15.736 |
| methylsulfonyl | C=CC(=O)OCS(C)(=O)=O | C=CC(=O)O[CH-]S(C)(=O)=O | 15.644 |
| carbamoyl | C=CC(=O)OCC(N)=O | C=CC(=O)O[CH-]C(N)=O | 15.880 |
| acetyl | C=CC(=O)OCC(C)=O | C=CC(=O)O[CH-]C(C)=O | 15.511 |
| carboxy | C=CC(=O)OCC(=O)O | C=CC(=O)O[CH-]C(=O)O | 15.626 |

| substituent | molecule | product | deprotonation enthalpy (eV) |
| --- | --- | --- | --- |
| carboxy | CC(=O)OC(C)CC(=O)O | CC(=O)OC(C)[CH-]C(=O)O | 15.533 |
| nitro | CC(=O)OC(C)C[N+](=O)[O-] | CC(=O)OC(C)[CH-][N+](=O)[O-] | 15.095 |
| methoxycarbonyl | COC(=O)CC(C)OC(C)=O | COC(=O)[CH-]C(C)OC(C)=O | 15.651 |
| methylsulfonyl | CC(=O)OC(C)CS(C)(=O)=O | CC(=O)OC(C)[CH-]S(C)(=O)=O | 15.545 |
| acetyl | CC(=O)CC(C)OC(C)=O | CC(=O)[CH-]C(C)OC(C)=O | 15.564 |
| formyl | CC(=O)OC(C)CC=O | CC(=O)OC(C)[CH-]C=O | 15.439 |